# Calculated geometry of CC(=O)Oc1cocc1OC(C)=O, C8H8O5 (isolated molecules, Å, at the energy minimum)

21
C8H8O5
C -0.8265 1.1238 -3.4074
C 0.3963 0.7163 -2.6469
O 1.5178 0.6770 -3.0683
O 0.0607 0.3836 -1.3729
C 1.0446 -0.0190 -0.5094
C 2.3848 -0.1912 -0.6422
O 2.8948 -0.6155 0.5447
C 1.8799 -0.7171 1.4439
C 0.7181 -0.3592 0.8394
O -0.5786 -0.2783 1.2728
C -0.8665 -0.6150 2.5574
C -2.3317 -0.4509 2.8141
O -0.0428 -0.9868 3.3448
H -1.2920 1.9775 -2.9198
H -0.5485 1.3769 -4.4236
H -1.5466 0.3086 -3.4049
H 3.0704 -0.0637 -1.4526
H 2.1309 -1.0409 2.4314
H -2.5459 -0.7196 3.8416
H -2.8950 -1.0857 2.1336
H -2.6240 0.5794 2.6242

Rotational constants (GHz): 1.363, 0.504, 0.370